## Conformers (calculated, isolated molecules, atoms numbered as in the SMILES, hydrogens last, ±0.1 kcal/mol)

### C[C@@H](O[C@@]1(CO)CC[C@H]2SCCCC[C@H]2O1)/C(N)=C/C(N)=O

conformer	shape	ΔE (kcal/mol)
1	C1-C2-O3-C4 -142°; C2-O3-C4-C5 177°; O3-C4-C5-O6 60°; C4-C5-O6-H29 -54°; C1-C2-C17-N18 91°; O3 on C4 equatorial; C5 on C4 axial; S10 on C9 axial; C14 on C15 equatorial; hydrogen bond N18-H···O22 1.92 Å	0.00
2	C1-C2-O3-C4 -140°; C2-O3-C4-C5 177°; O3-C4-C5-O6 -61°; C4-C5-O6-H29 42°; C1-C2-C17-N18 87°; O3 on C4 equatorial; C5 on C4 axial; S10 on C9 axial; C14 on C15 equatorial; hydrogen bond O6-H···O3 2.25 Å; hydrogen bond N18-H···O22 1.92 Å	0.47
3	C1-C2-O3-C4 -143°; C2-O3-C4-C5 175°; O3-C4-C5-O6 60°; C4-C5-O6-H29 -63°; C1-C2-C17-N18 -84°; O3 on C4 equatorial; C5 on C4 axial; S10 on C9 axial; C14 on C15 equatorial; hydrogen bond N18-H···O22 1.93 Å	1.78
4	C1-C2-O3-C4 -151°; C2-O3-C4-C5 77°; O3-C4-C5-O6 175°; C4-C5-O6-H29 -86°; C1-C2-C17-N18 -86°; O3 on C4 equatorial; C5 on C4 axial; S10 on C9 axial; C14 on C15 equatorial; hydrogen bond N18-H···O22 1.94 Å	2.70
5	C1-C2-O3-C4 51°; C2-O3-C4-C5 55°; O3-C4-C5-O6 67°; C4-C5-O6-H29 -72°; C1-C2-C17-N18 -171°; hydrogen bond N18-H···O22 1.90 Å	5.77

### C[C@@H](O[C@@]1(N(C#N)C(=O)c2cccnc2)CCSO1)[N+](=O)[O-]

conformer	shape	ΔE (kcal/mol)
1	C1-C2-O3-C4 -159°; C2-O3-C4-N5 79°; O3-C4-N5-C6 14°; C4-N5-C8-O9 -12°; N5-C8-C10-C11 -37°	0.00
2	C1-C2-O3-C4 -162°; C2-O3-C4-N5 112°; O3-C4-N5-C6 111°; C4-N5-C8-O9 13°; N5-C8-C10-C11 40°	1.26
3	C1-C2-O3-C4 -155°; C2-O3-C4-N5 104°; O3-C4-N5-C6 -33°; C4-N5-C8-O9 1°; N5-C8-C10-C11 36°	1.54
4	C1-C2-O3-C4 -158°; C2-O3-C4-N5 76°; O3-C4-N5-C6 19°; C4-N5-C8-O9 146°; N5-C8-C10-C11 127°	3.30
5	C1-C2-O3-C4 -174°; C2-O3-C4-N5 123°; O3-C4-N5-C6 116°; C4-N5-C8-O9 -144°; N5-C8-C10-C11 -128°	5.37

### C[C@@H](O[C@]1(N(C#N)C(=O)c2cccnc2)CCSO1)[N+](=O)[O-]

conformer	shape	ΔE (kcal/mol)
1	C1-C2-O3-C4 -159°; C2-O3-C4-N5 -69°; O3-C4-N5-C6 133°; C4-N5-C8-O9 -10°; N5-C8-C10-C11 -36°	0.00
2	C1-C2-O3-C4 -120°; C2-O3-C4-N5 -68°; O3-C4-N5-C6 143°; C4-N5-C8-O9 -9°; N5-C8-C10-C11 151°	2.00
3	C1-C2-O3-C4 -176°; C2-O3-C4-N5 -115°; O3-C4-N5-C6 -18°; C4-N5-C8-O9 15°; N5-C8-C10-C11 -150°	2.57
4	C1-C2-O3-C4 -143°; C2-O3-C4-N5 -82°; O3-C4-N5-C6 -109°; C4-N5-C8-O9 9°; N5-C8-C10-C11 -137°	2.60
5	C1-C2-O3-C4 -128°; C2-O3-C4-N5 -61°; O3-C4-N5-C6 145°; C4-N5-C8-O9 -5°; N5-C8-C10-C11 149°	2.76

### C[C@@H](O[C@@]12NC[C@@H](S)C[C@@H]1[C@H]2CO)N(N)/C=C/c1ncco1

conformer	shape	ΔE (kcal/mol)
1	C1-C2-O3-C4 -137°; C2-O3-C4-N5 -69°; C6-C7-S8-H31 -34°; C10-C11-C12-O13 30°; C11-C12-O13-H38 55°; hydrogen bond O13-H···O3 2.00 Å	0.00
2	C1-C2-O3-C4 -135°; C2-O3-C4-N5 -61°; C6-C7-S8-H31 -66°; C10-C11-C12-O13 26°; C11-C12-O13-H38 56°; hydrogen bond O13-H···O3 1.99 Å	1.94
3	C1-C2-O3-C4 -172°; C2-O3-C4-N5 54°; C6-C7-S8-H31 67°; C10-C11-C12-O13 36°; C11-C12-O13-H38 29°; hydrogen bond O13-H···O3 1.87 Å; hydrogen bond N15-H···O13 2.16 Å	4.10
4	C1-C2-O3-C4 -167°; C2-O3-C4-N5 43°; C6-C7-S8-H31 56°; C10-C11-C12-O13 -78°; C11-C12-O13-H38 -171°	4.13
5	C1-C2-O3-C4 -172°; C2-O3-C4-N5 46°; C6-C7-S8-H31 57°; C10-C11-C12-O13 30°; C11-C12-O13-H38 46°; hydrogen bond O13-H···O3 1.98 Å	4.43

### C[C@@H](O[C@@]12NC[C@@H](S)C[C@H]1[C@H]2CO)N(N)/C=C/c1ncco1

conformer	shape	ΔE (kcal/mol)
1	C1-C2-O3-C4 -164°; C2-O3-C4-N5 53°; C6-C7-S8-H31 71°; C10-C11-C12-O13 156°; C11-C12-O13-H38 -2°; O3 on C4 axial; C11 on C4 equatorial; S8 on C7 equatorial; C11 on C10 equatorial; hydrogen bond N15-H···O13 2.08 Å	0.00
2	C1-C2-O3-C4 -176°; C2-O3-C4-N5 54°; C6-C7-S8-H31 -170°; C10-C11-C12-O13 19°; C11-C12-O13-H38 52°; O3 on C4 axial; C11 on C4 equatorial; S8 on C7 equatorial; C11 on C10 equatorial; hydrogen bond O13-H···O3 1.93 Å	0.11
3	C1-C2-O3-C4 -61°; C2-O3-C4-N5 93°; C6-C7-S8-H31 67°; C10-C11-C12-O13 21°; C11-C12-O13-H38 82°; O3 on C4 axial; C11 on C4 equatorial; S8 on C7 equatorial; C11 on C10 equatorial	1.11
4	C1-C2-O3-C4 -61°; C2-O3-C4-N5 90°; C6-C7-S8-H31 65°; C10-C11-C12-O13 -79°; C11-C12-O13-H38 57°; O3 on C4 axial; C11 on C4 equatorial; S8 on C7 equatorial; C11 on C10 equatorial	2.78
5	C1-C2-O3-C4 -171°; C2-O3-C4-N5 58°; C6-C7-S8-H31 -175°; C10-C11-C12-O13 166°; C11-C12-O13-H38 35°; hydrogen bond N15-H···O13 1.94 Å	3.43

### C[C@@H](O[C@@]12NC[C@H](S)C[C@@H]1[C@H]2CO)N(N)/C=C\c1ncco1

conformer	shape	ΔE (kcal/mol)
1	C1-C2-O3-C4 -162°; C2-O3-C4-N5 54°; C6-C7-S8-H31 -64°; C10-C11-C12-O13 -79°; C11-C12-O13-H38 57°; hydrogen bond N15-H···N19 1.98 Å	0.00
2	C1-C2-O3-C4 -177°; C2-O3-C4-N5 -96°; C6-C7-S8-H31 -64°; C10-C11-C12-O13 143°; C11-C12-O13-H38 -58°; hydrogen bond N15-H···N19 1.88 Å	0.90
3	C1-C2-O3-C4 -151°; C2-O3-C4-N5 58°; C6-C7-S8-H31 169°; C10-C11-C12-O13 -81°; C11-C12-O13-H38 55°; hydrogen bond N15-H···N19 1.99 Å	1.32
4	C1-C2-O3-C4 -156°; C2-O3-C4-N5 -75°; C6-C7-S8-H31 66°; C10-C11-C12-O13 -73°; C11-C12-O13-H38 -61°	1.93
5	C1-C2-O3-C4 -159°; C2-O3-C4-N5 -88°; C6-C7-S8-H31 -65°; C10-C11-C12-O13 -3°; C11-C12-O13-H38 171°; hydrogen bond N15-H···N19 1.99 Å	2.66